# Computed vibrations of CC(C)(C)N[C@H](C(=O)O)c1ccncc1, C11H16N2O2 (isolated molecules, harmonic)

Harmonic vibrations (cm^-1): 6, 39, 57, 80, 112, 126, 212, 218, 242, 258, 272, 288, 309, 336, 368, 381, 400, 452, 467, 522, 571, 597, 653, 681, 734, 758, 775, 799, 836, 880, 889, 903, 924, 935, 947, 964, 976, 986, 1006, 1009, 1052, 1057, 1094, 1109, 1122, 1209, 1231, 1244, 1249, 1254, 1275, 1283, 1315, 1327, 1375, 1407, 1411, 1428, 1437, 1447, 1477, 1486, 1489, 1492, 1514, 1523, 1524, 1532, 1612, 1646, 1846, 3030, 3034, 3041, 3075, 3107, 3111, 3113, 3118, 3124, 3129, 3174, 3177, 3193, 3195, 3458, 3518
Zero-point energy: 7.131 eV
Entropy at 298.15 K (vibrations below 60 cm^-1 counted as 60): 505.7 J/(mol K)
Rotational constants (GHz): 0.909, 0.415, 0.344